## Bond strengths (computed, gas phase, 298.15 K, ±0.6 kcal/mol)

### NC(=O)C1CCC(=O)C(C(N)=O)C1

{"bond": "C-C", "radicals_formed": "NC(=O)C1C[CH]C(=O)CC1 + N[C]=O", "bond_dissociation_enthalpy_kcal_per_mol": 82.6}
{"bond": "C-H", "radicals_formed": "NC(=O)[C]1CC(C(N)=O)CCC1=O + [H]", "bond_dissociation_enthalpy_kcal_per_mol": 86.0}
{"bond": "C-C", "radicals_formed": "N[C]=O + NC(=O)C1C[CH]CCC1=O", "bond_dissociation_enthalpy_kcal_per_mol": 87.3}
{"bond": "C-H", "radicals_formed": "NC(=O)C1C[CH]C(=O)C(C(N)=O)C1 + [H]", "bond_dissociation_enthalpy_kcal_per_mol": 88.1}
{"bond": "C-H", "radicals_formed": "NC(=O)[C]1CCC(=O)C(C(N)=O)C1 + [H]", "bond_dissociation_enthalpy_kcal_per_mol": 90.1}
{"bond": "C-H", "radicals_formed": "NC(=O)C1[CH]C(C(N)=O)C(=O)CC1 + [H]", "bond_dissociation_enthalpy_kcal_per_mol": 96.1}
{"bond": "C-H", "radicals_formed": "NC(=O)C1[CH]CC(=O)C(C(N)=O)C1 + [H]", "bond_dissociation_enthalpy_kcal_per_mol": 98.6}
{"bond": "C-N", "radicals_formed": "[NH2] + NC(=O)C1CC([C]=O)CCC1=O", "bond_dissociation_enthalpy_kcal_per_mol": 99.9}
{"bond": "C-N", "radicals_formed": "NC(=O)C1CCC(=O)C([C]=O)C1 + [NH2]", "bond_dissociation_enthalpy_kcal_per_mol": 101.9}
{"bond": "N-H", "radicals_formed": "[NH]C(=O)C1CCC(=O)C(C(N)=O)C1 + [H]", "bond_dissociation_enthalpy_kcal_per_mol": 112.8}
{"bond": "N-H", "radicals_formed": "[NH]C(=O)C1CC(C(N)=O)CCC1=O + [H]", "bond_dissociation_enthalpy_kcal_per_mol": 114.5}

### NC(=O)C1CCC(=O)C(C2CC2)C1

{"bond": "C-H", "radicals_formed": "NC(=O)C1CCC(=O)[C](C2CC2)C1 + [H]", "bond_dissociation_enthalpy_kcal_per_mol": 85.6}
{"bond": "C-C", "radicals_formed": "N[C]=O + O=C1CC[CH]CC1C1CC1", "bond_dissociation_enthalpy_kcal_per_mol": 85.9}
{"bond": "C-H", "radicals_formed": "NC(=O)C1C[CH]C(=O)C(C2CC2)C1 + [H]", "bond_dissociation_enthalpy_kcal_per_mol": 91.7}
{"bond": "C-C", "radicals_formed": "NC(=O)C1C[CH]C(=O)CC1 + [CH]1CC1", "bond_dissociation_enthalpy_kcal_per_mol": 91.9}
{"bond": "C-H", "radicals_formed": "NC(=O)[C]1CCC(=O)C(C2CC2)C1 + [H]", "bond_dissociation_enthalpy_kcal_per_mol": 92.6}
{"bond": "C-H", "radicals_formed": "NC(=O)C1[CH]CC(=O)C(C2CC2)C1 + [H]", "bond_dissociation_enthalpy_kcal_per_mol": 97.8}
{"bond": "C-H", "radicals_formed": "NC(=O)C1[CH]C(C2CC2)C(=O)CC1 + [H]", "bond_dissociation_enthalpy_kcal_per_mol": 97.9}
{"bond": "C-N", "radicals_formed": "[NH2] + O=[C]C1CCC(=O)C(C2CC2)C1", "bond_dissociation_enthalpy_kcal_per_mol": 98.3}
{"bond": "C-H", "radicals_formed": "NC(=O)C1CCC(=O)C([C]2CC2)C1 + [H]", "bond_dissociation_enthalpy_kcal_per_mol": 106.3}
{"bond": "C-H", "radicals_formed": "NC(=O)C1CCC(=O)C(C2[CH]C2)C1 + [H]", "bond_dissociation_enthalpy_kcal_per_mol": 108.7}
{"bond": "N-H", "radicals_formed": "[NH]C(=O)C1CCC(=O)C(C2CC2)C1 + [H]", "bond_dissociation_enthalpy_kcal_per_mol": 112.0}

### NC(=O)C1CCC(=O)C(C=O)C1

{"bond": "C-C", "radicals_formed": "NC(=O)C1C[CH]C(=O)CC1 + [CH]=O", "bond_dissociation_enthalpy_kcal_per_mol": 76.2}
{"bond": "C-H", "radicals_formed": "NC(=O)C1CCC(=O)[C](C=O)C1 + [H]", "bond_dissociation_enthalpy_kcal_per_mol": 85.7}
{"bond": "C-C", "radicals_formed": "N[C]=O + O=CC1C[CH]CCC1=O", "bond_dissociation_enthalpy_kcal_per_mol": 86.8}
{"bond": "C-H", "radicals_formed": "NC(=O)C1C[CH]C(=O)C(C=O)C1 + [H]", "bond_dissociation_enthalpy_kcal_per_mol": 89.0}
{"bond": "C-H", "radicals_formed": "NC(=O)C1CCC(=O)C([C]=O)C1 + [H]", "bond_dissociation_enthalpy_kcal_per_mol": 90.0}
{"bond": "C-H", "radicals_formed": "NC(=O)[C]1CCC(=O)C(C=O)C1 + [H]", "bond_dissociation_enthalpy_kcal_per_mol": 91.8}
{"bond": "C-H", "radicals_formed": "NC(=O)C1[CH]C(C=O)C(=O)CC1 + [H]", "bond_dissociation_enthalpy_kcal_per_mol": 97.1}
{"bond": "C-H", "radicals_formed": "NC(=O)C1[CH]CC(=O)C(C=O)C1 + [H]", "bond_dissociation_enthalpy_kcal_per_mol": 98.7}
{"bond": "C-N", "radicals_formed": "[NH2] + O=[C]C1CCC(=O)C(C=O)C1", "bond_dissociation_enthalpy_kcal_per_mol": 99.6}
{"bond": "N-H", "radicals_formed": "[NH]C(=O)C1CCC(=O)C(C=O)C1 + [H]", "bond_dissociation_enthalpy_kcal_per_mol": 112.7}

### NC(=O)C1CCC(=O)C(O)C1

{"bond": "C-H", "radicals_formed": "NC(=O)C1CCC(=O)[C](O)C1 + [H]", "bond_dissociation_enthalpy_kcal_per_mol": 78.4}
{"bond": "C-C", "radicals_formed": "N[C]=O + O=C1CC[CH]CC1O", "bond_dissociation_enthalpy_kcal_per_mol": 86.0}
{"bond": "C-O", "radicals_formed": "NC(=O)C1C[CH]C(=O)CC1 + [OH]", "bond_dissociation_enthalpy_kcal_per_mol": 91.9}
{"bond": "C-H", "radicals_formed": "NC(=O)C1C[CH]C(=O)C(O)C1 + [H]", "bond_dissociation_enthalpy_kcal_per_mol": 92.2}
{"bond": "C-H", "radicals_formed": "NC(=O)[C]1CCC(=O)C(O)C1 + [H]", "bond_dissociation_enthalpy_kcal_per_mol": 92.9}
{"bond": "C-H", "radicals_formed": "NC(=O)C1[CH]C(O)C(=O)CC1 + [H]", "bond_dissociation_enthalpy_kcal_per_mol": 98.7}
{"bond": "C-N", "radicals_formed": "[NH2] + O=[C]C1CCC(=O)C(O)C1", "bond_dissociation_enthalpy_kcal_per_mol": 98.9}
{"bond": "C-H", "radicals_formed": "NC(=O)C1[CH]CC(=O)C(O)C1 + [H]", "bond_dissociation_enthalpy_kcal_per_mol": 99.1}
{"bond": "O-H", "radicals_formed": "NC(=O)C1CCC(=O)C([O])C1 + [H]", "bond_dissociation_enthalpy_kcal_per_mol": 107.5}
{"bond": "N-H", "radicals_formed": "[NH]C(=O)C1CCC(=O)C(O)C1 + [H]", "bond_dissociation_enthalpy_kcal_per_mol": 112.3}

### NC(=O)C1CCC(=O)C([N+](=O)[O-])C1

{"bond": "C-N", "radicals_formed": "NC(=O)C1C[CH]C(=O)CC1 + O=[N+][O-]", "bond_dissociation_enthalpy_kcal_per_mol": 52.4}
{"bond": "C-C", "radicals_formed": "N[C]=O + O=C1CC[CH]CC1[N+](=O)[O-]", "bond_dissociation_enthalpy_kcal_per_mol": 86.4}
{"bond": "C-H", "radicals_formed": "NC(=O)C1C[CH]C(=O)C([N+](=O)[O-])C1 + [H]", "bond_dissociation_enthalpy_kcal_per_mol": 90.9}
{"bond": "C-H", "radicals_formed": "NC(=O)[C]1CCC(=O)C([N+](=O)[O-])C1 + [H]", "bond_dissociation_enthalpy_kcal_per_mol": 93.9}
{"bond": "C-H", "radicals_formed": "NC(=O)C1CCC(=O)[C]([N+](=O)[O-])C1 + [H]", "bond_dissociation_enthalpy_kcal_per_mol": 94.3}
{"bond": "C-H", "radicals_formed": "NC(=O)C1[CH]CC(=O)C([N+](=O)[O-])C1 + [H]", "bond_dissociation_enthalpy_kcal_per_mol": 98.8}
{"bond": "C-H", "radicals_formed": "NC(=O)C1[CH]C([N+](=O)[O-])C(=O)CC1 + [H]", "bond_dissociation_enthalpy_kcal_per_mol": 99.7}
{"bond": "C-N", "radicals_formed": "[NH2] + O=[C]C1CCC(=O)C([N+](=O)[O-])C1", "bond_dissociation_enthalpy_kcal_per_mol": 100.1}
{"bond": "N-H", "radicals_formed": "[NH]C(=O)C1CCC(=O)C([N+](=O)[O-])C1 + [H]", "bond_dissociation_enthalpy_kcal_per_mol": 113.3}

### NC(=O)C1CCC(=O)C(c2ccccc2)C1

{"bond": "C-H", "radicals_formed": "NC(=O)C1CCC(=O)[C](c2ccccc2)C1 + [H]", "bond_dissociation_enthalpy_kcal_per_mol": 83.1}
{"bond": "C-C", "radicals_formed": "N[C]=O + O=C1CC[CH]CC1c1ccccc1", "bond_dissociation_enthalpy_kcal_per_mol": 85.9}
{"bond": "C-H", "radicals_formed": "NC(=O)C1C[CH]C(=O)C(c2ccccc2)C1 + [H]", "bond_dissociation_enthalpy_kcal_per_mol": 90.4}
{"bond": "C-H", "radicals_formed": "NC(=O)[C]1CCC(=O)C(c2ccccc2)C1 + [H]", "bond_dissociation_enthalpy_kcal_per_mol": 92.6}
{"bond": "C-C", "radicals_formed": "NC(=O)C1C[CH]C(=O)CC1 + [c]1ccccc1", "bond_dissociation_enthalpy_kcal_per_mol": 94.8}
{"bond": "C-H", "radicals_formed": "NC(=O)C1[CH]C(c2ccccc2)C(=O)CC1 + [H]", "bond_dissociation_enthalpy_kcal_per_mol": 97.5}
{"bond": "C-H", "radicals_formed": "NC(=O)C1[CH]CC(=O)C(c2ccccc2)C1 + [H]", "bond_dissociation_enthalpy_kcal_per_mol": 97.9}
{"bond": "C-N", "radicals_formed": "[NH2] + O=[C]C1CCC(=O)C(c2ccccc2)C1", "bond_dissociation_enthalpy_kcal_per_mol": 98.4}
{"bond": "N-H", "radicals_formed": "[NH]C(=O)C1CCC(=O)C(c2ccccc2)C1 + [H]", "bond_dissociation_enthalpy_kcal_per_mol": 111.9}
{"bond": "C-H", "radicals_formed": "NC(=O)C1CCC(=O)C(c2[c]cccc2)C1 + [H]", "bond_dissociation_enthalpy_kcal_per_mol": 112.4}
{"bond": "C-H", "radicals_formed": "NC(=O)C1CCC(=O)C(c2c[c]ccc2)C1 + [H]", "bond_dissociation_enthalpy_kcal_per_mol": 112.6}
{"bond": "C-H", "radicals_formed": "NC(=O)C1CCC(=O)C(c2cc[c]cc2)C1 + [H]", "bond_dissociation_enthalpy_kcal_per_mol": 112.8}

### NC(=O)C1CCC(=O)CC1

{"bond": "C-C", "radicals_formed": "N[C]=O + O=C1CC[CH]CC1", "bond_dissociation_enthalpy_kcal_per_mol": 86.0}
{"bond": "C-H", "radicals_formed": "NC(=O)[C]1CCC(=O)CC1 + [H]", "bond_dissociation_enthalpy_kcal_per_mol": 93.0}
{"bond": "C-H", "radicals_formed": "NC(=O)C1C[CH]C(=O)CC1 + [H]", "bond_dissociation_enthalpy_kcal_per_mol": 93.3}
{"bond": "C-H", "radicals_formed": "NC(=O)C1[CH]CC(=O)CC1 + [H]", "bond_dissociation_enthalpy_kcal_per_mol": 97.8}
{"bond": "C-N", "radicals_formed": "[NH2] + O=[C]C1CCC(=O)CC1", "bond_dissociation_enthalpy_kcal_per_mol": 98.4}
{"bond": "N-H", "radicals_formed": "[NH]C(=O)C1CCC(=O)CC1 + [H]", "bond_dissociation_enthalpy_kcal_per_mol": 111.9}

### NC(=O)C1CCCCC1=O

{"bond": "C-C", "radicals_formed": "N[C]=O + O=C1[CH]CCCC1", "bond_dissociation_enthalpy_kcal_per_mol": 79.4}
{"bond": "C-H", "radicals_formed": "NC(=O)[C]1CCCCC1=O + [H]", "bond_dissociation_enthalpy_kcal_per_mol": 86.4}
{"bond": "C-H", "radicals_formed": "NC(=O)C1CCC[CH]C1=O + [H]", "bond_dissociation_enthalpy_kcal_per_mol": 89.7}
{"bond": "C-H", "radicals_formed": "NC(=O)C1CC[CH]CC1=O + [H]", "bond_dissociation_enthalpy_kcal_per_mol": 99.0}
{"bond": "C-H", "radicals_formed": "NC(=O)C1C[CH]CCC1=O + [H]", "bond_dissociation_enthalpy_kcal_per_mol": 99.5}
{"bond": "C-H", "radicals_formed": "NC(=O)C1[CH]CCCC1=O + [H]", "bond_dissociation_enthalpy_kcal_per_mol": 99.6}
{"bond": "C-N", "radicals_formed": "[NH2] + O=[C]C1CCCCC1=O", "bond_dissociation_enthalpy_kcal_per_mol": 100.7}
{"bond": "N-H", "radicals_formed": "[NH]C(=O)C1CCCCC1=O + [H]", "bond_dissociation_enthalpy_kcal_per_mol": 113.4}